## Conformers (calculated, isolated molecules, atoms numbered as in the SMILES, hydrogens last, machine-learned potential, ±0.1 kcal/mol)

### N#CC/C=C\CC(N)=O

| conformer | shape | relative energy (kcal/mol) |
| --- | --- | --- |
| 1 | C2-C3-C4-C5 57°; C4-C5-C6-C7 -122°; C5-C6-C7-N8 103°; C6-C7-N8-H16 -11°; hydrogen bond N8-H···N1 2.24 Å | 0.00 |
| 2 | C2-C3-C4-C5 -109°; C4-C5-C6-C7 -82°; C5-C6-C7-N8 -107°; C6-C7-N8-H16 -178° | 2.16 |
| 3 | C2-C3-C4-C5 -120°; C4-C5-C6-C7 -102°; C5-C6-C7-N8 21°; C6-C7-N8-H16 -178° | 2.81 |

### N#CC/C=C/CC1CC1

| conformer | shape | relative energy (kcal/mol) |
| --- | --- | --- |
| 1 | C2-C3-C4-C5 1°; C4-C5-C6-C7 -119°; C5-C6-C7-C8 -152° | 0.00 |
| 2 | C2-C3-C4-C5 0°; C4-C5-C6-C7 5°; C5-C6-C7-C8 -154° | 0.01 |
| 3 | C2-C3-C4-C5 1°; C4-C5-C6-C7 -117°; C5-C6-C7-C8 83° | 0.26 |
| 4 | C2-C3-C4-C5 -120°; C4-C5-C6-C7 -118°; C5-C6-C7-C8 -153° | 0.58 |
| 5 | C2-C3-C4-C5 123°; C4-C5-C6-C7 -120°; C5-C6-C7-C8 -153° | 0.62 |

### N#CC/C=C\CC1CC1

| conformer | shape | relative energy (kcal/mol) |
| --- | --- | --- |
| 1 | C2-C3-C4-C5 118°; C4-C5-C6-C7 -118°; C5-C6-C7-C8 -152° | 0.00 |
| 2 | C2-C3-C4-C5 -107°; C4-C5-C6-C7 112°; C5-C6-C7-C8 -153° | 0.06 |
| 3 | C2-C3-C4-C5 -121°; C4-C5-C6-C7 -118°; C5-C6-C7-C8 -152° | 0.07 |
| 4 | C2-C3-C4-C5 119°; C4-C5-C6-C7 -114°; C5-C6-C7-C8 84° | 0.12 |
| 5 | C2-C3-C4-C5 -121°; C4-C5-C6-C7 -113°; C5-C6-C7-C8 85° | 0.28 |

### N#CC/C=C/CCC#N

| conformer | shape | relative energy (kcal/mol) |
| --- | --- | --- |
| 1 | C2-C3-C4-C5 1°; C4-C5-C6-C7 -107°; C5-C6-C7-C8 65° | 0.00 |
| 2 | C2-C3-C4-C5 -2°; C4-C5-C6-C7 -120°; C5-C6-C7-C8 -180° | 0.48 |
| 3 | C2-C3-C4-C5 2°; C4-C5-C6-C7 1°; C5-C6-C7-C8 -67° | 0.69 |
| 4 | C2-C3-C4-C5 -120°; C4-C5-C6-C7 114°; C5-C6-C7-C8 -63° | 1.03 |
| 5 | C2-C3-C4-C5 124°; C4-C5-C6-C7 -117°; C5-C6-C7-C8 -60° | 1.03 |